**Bonds broken and formed, calculated (gas phase, 298.15 K, bond dissociation enthalpies in kJ/mol, ±2 kJ/mol)**

CC(=O)Oc1nccc(F)n1 + O (water) → CC(=O)Oc1nccc(O)n1 + F (hydrogen fluoride); broken C-F in CC(=O)Oc1nccc(F)n1 529.4, O-H in O (water) 496.4; formed C-O in CC(=O)Oc1nccc(O)n1 489.7, F-H in F (hydrogen fluoride) 570.3; ΔH 1025.8 - 1060.0 = -34.2 kJ/mol

CC(=O)Oc1nccc(O)n1 + O (water) → Oc1ccnc(O)n1 + CC(=O)O (acetic acid); broken C-O in CC(=O)Oc1nccc(O)n1 422.9, O-H in O (water) 496.4; formed C-O in Oc1ccnc(O)n1 496.8, O-H in CC(=O)O (acetic acid) 457.3; ΔH 919.3 - 954.1 = -34.8 kJ/mol